Geometry and vibrations (computed, gas phase, Å, at the energy minimum)

CO[C@@H]1Cc2cccnc2OCN1, C9H12N2O2:

Vibrational wavenumbers, cm⁻¹: 60, 92, 118, 148, 184, 223, 265, 313, 324, 358, 404, 465, 512, 544, 546, 602, 612, 633, 756, 802, 804, 819, 863, 892, 960, 989, 994, 996, 1031, 1087, 1097, 1118, 1142, 1175, 1182, 1191, 1220, 1230, 1233, 1274, 1286, 1298, 1326, 1336, 1391, 1400, 1418, 1467, 1474, 1482, 1492, 1496, 1499, 1512, 1524, 1619, 1640, 2972, 3015, 3039, 3054, 3096, 3103, 3144, 3151, 3177, 3181, 3213, 3518
Zero-point energy: 547.8 kJ/mol
Entropy at 298.15 K (vibrations below 60 cm^-1 counted as 60): 431.7 J/(mol K)
Rotational constants (GHz): 1.755, 0.536, 0.437

25
CO[C@@H]1Cc2cccnc2OCN1
N -0.436 1.370 -2.704
H -2.400 1.922 0.706
C 1.165 -0.299 -3.329
H 1.563 0.922 0.870
H 0.006 -1.782 4.256
C -0.153 1.129 -1.435
H 1.895 -0.777 0.541
O 0.465 -0.841 2.532
C -0.498 -1.495 3.339
C 0.803 0.197 -0.999
H -0.537 1.424 2.056
C -0.054 -0.395 1.310
C 0.222 0.668 -3.633
C 1.454 -0.528 -1.988
H -0.872 -2.392 2.837
N -1.001 0.677 1.552
C -1.663 1.187 0.399
H -0.609 -1.203 0.811
H 2.199 -1.261 -1.705
H 1.664 -0.848 -4.113
H -0.028 0.895 -4.661
O -0.833 1.898 -0.537
H -2.155 0.366 -0.125
C 1.141 0.004 0.452
H -1.337 -0.839 3.567

CO[C@@H]1Cc2cccnc2S1, C8H9NOS:

Vibrational wavenumbers, cm⁻¹: 59, 123, 137, 208, 237, 278, 342, 350, 424, 444, 492, 525, 555, 617, 712, 749, 772, 791, 842, 872, 956, 988, 1022, 1036, 1066, 1100, 1139, 1149, 1184, 1200, 1217, 1235, 1263, 1274, 1299, 1346, 1366, 1434, 1465, 1476, 1488, 1498, 1519, 1612, 1634, 3008, 3038, 3051, 3079, 3113, 3154, 3181, 3186, 3213
Zero-point energy: 415.8 kJ/mol
Entropy at 298.15 K (vibrations below 60 cm^-1 counted as 60): 401.3 J/(mol K)
Rotational constants (GHz): 2.067, 0.713, 0.617

20
CO[C@@H]1Cc2cccnc2S1
H 0.358 -2.115 -0.255
H -2.073 -1.571 -1.572
C -2.716 0.490 -1.507
N -1.567 1.941 0.032
H -3.481 0.384 -2.262
H 3.977 0.174 -0.356
H -0.536 -1.923 1.263
C -0.829 0.895 0.365
H 1.574 -1.070 1.927
C -0.960 -0.395 -0.161
C -2.505 1.719 -0.901
C 1.141 -0.598 1.042
H -3.107 2.576 -1.174
O 2.105 -0.465 0.037
H 3.739 -0.409 1.308
S 0.443 1.015 1.578
C -1.927 -0.596 -1.126
C -0.027 -1.388 0.458
C 3.293 0.158 0.486
H 3.097 1.179 0.816